## Bond strengths (calculated, isolated molecules, 298.15 K, some bonds left out, ±2 kJ/mol)

### O=[N+]([O-])c1ccc2c(CO)c[nH]c2c1

bond: radicals formed, bond dissociation enthalpy (kJ/mol)
C-H: O=[N+]([O-])c1ccc2c(CO)[c][nH]c2c1 + hydrogen atom ([H]), 500
C-H: O=[N+]([O-])c1[c]c2[nH]cc(CO)c2cc1 + hydrogen atom ([H]), 486
C-H: O=[N+]([O-])c1[c]cc2c(CO)c[nH]c2c1 + hydrogen atom ([H]), 484
C-H: O=[N+]([O-])c1c[c]c2c(CO)c[nH]c2c1 + hydrogen atom ([H]), 479
C-C: O=[N+]([O-])c1ccc2[c]c[nH]c2c1 + [CH2]O, 449
O-H: [O]Cc1c[nH]c2cc([N+](=O)[O-])ccc12 + hydrogen atom ([H]), 443
N-H: O=[N+]([O-])c1ccc2c(c1)[N]C=C2CO + hydrogen atom ([H]), 393
C-H: O=[N+]([O-])c1ccc2c([CH]O)c[nH]c2c1 + hydrogen atom ([H]), 356
C-O: [CH2]c1c[nH]c2cc([N+](=O)[O-])ccc12 + hydroxyl radical ([OH]), 342
C-N: O=[N+][O-] + OCc1c[nH]c2c[c]ccc12, 314

### C=CSc1cnccn1

C-H: [CH]=CSc1cnccn1 + hydrogen atom ([H]), 466
C-H: C=CSc1cn[c]cn1 + hydrogen atom ([H]), 456
C-H: C=CSc1cnc[c]n1 + hydrogen atom ([H]), 452
C-H: C=CSc1[c]nccn1 + hydrogen atom ([H]), 448
C-H: C=[C]Sc1cnccn1 + hydrogen atom ([H]), 444
C-S: vinyl radical ([CH]=C) + [S]c1cnccn1, 352
C-S: C=C[S] + [c]1cnccn1, 326

### N#Cc1ccc(C=CC=NC(F)F)cc1

C-C: [C]#N + FC(F)N=CC=Cc1cc[c]cc1, 558
C-C: N#Cc1cc[c]cc1 + [CH]=CC=NC(F)F, 496
C-H: N#Cc1[c]cc(C=CC=NC(F)F)cc1 + hydrogen atom ([H]), 480
C-H: N#Cc1c[c]c(C=CC=NC(F)F)cc1 + hydrogen atom ([H]), 473
C-H: N#Cc1ccc(C=[C]C=NC(F)F)cc1 + hydrogen atom ([H]), 456
C-C: [CH]=Cc1ccc(C#N)cc1 + [CH]=NC(F)F, 451
C-H: N#Cc1ccc([C]=CC=NC(F)F)cc1 + hydrogen atom ([H]), 438
C-H: N#Cc1ccc(C=C[C]=NC(F)F)cc1 + hydrogen atom ([H]), 422
C-F: N#Cc1ccc(C=CC=N[CH]F)cc1 + fluorine atom ([F]), 409
C-N: [N]=CC=Cc1ccc(C#N)cc1 + F[CH]F, 359
C-H: N#Cc1ccc(C=CC=N[C](F)F)cc1 + hydrogen atom ([H]), 336

### COC(=O)CC(=O)N(C)CCc1ccccc1

C-H: COC(=O)CC(=O)N(C)CCc1cc[c]cc1 + hydrogen atom ([H]), 473
C-H: COC(=O)CC(=O)N(C)CCc1c[c]ccc1 + hydrogen atom ([H]), 471
C-H: COC(=O)CC(=O)N(C)CCc1[c]cccc1 + hydrogen atom ([H]), 470
C-C: [CH2]CN(C)C(=O)CC(=O)OC + phenyl radical ([c]1ccccc1), 440
C-O: methoxy radical (C[O]) + CN(CCc1ccccc1)C(=O)C[C]=O, 423
C-H: [CH2]OC(=O)CC(=O)N(C)CCc1ccccc1 + hydrogen atom ([H]), 419
C-H: COC(=O)CC(=O)N(C)[CH]Cc1ccccc1 + hydrogen atom ([H]), 403
C-H: COC(=O)[CH]C(=O)N(C)CCc1ccccc1 + hydrogen atom ([H]), 399
C-N: COC(=O)C[C]=O + C[N]CCc1ccccc1, 392
C-N: C[N]C(=O)CC(=O)OC + [CH2]Cc1ccccc1, 390
C-H: [CH2]N(CCc1ccccc1)C(=O)CC(=O)OC + hydrogen atom ([H]), 387
C-N: COC(=O)CC(=O)[N]CCc1ccccc1 + methyl radical ([CH3]), 379
C-H: COC(=O)CC(=O)N(C)C[CH]c1ccccc1 + hydrogen atom ([H]), 378
C-C: CO[C]=O + [CH2]C(=O)N(C)CCc1ccccc1, 376
C-O: methyl radical ([CH3]) + CN(CCc1ccccc1)C(=O)CC([O])=O, 370
C-C: [CH2]C(=O)OC + CN([C]=O)CCc1ccccc1, 340
C-C: [CH2]N(C)C(=O)CC(=O)OC + benzyl radical ([CH2]c1ccccc1), 304

### OCC1CCCC1Cl

O-H: [O]CC1CCCC1Cl + hydrogen atom ([H]), 441
C-H: OCC1[CH]CCC1Cl + hydrogen atom ([H]), 406
C-H: OCC1C[CH]CC1Cl + hydrogen atom ([H]), 406
C-H: OCC1CC[CH]C1Cl + hydrogen atom ([H]), 400
C-H: O[CH]C1CCCC1Cl + hydrogen atom ([H]), 398
C-O: hydroxyl radical ([OH]) + [CH2]C1CCCC1Cl, 398
C-H: OCC1CCC[C]1Cl + hydrogen atom ([H]), 397
C-H: OC[C]1CCCC1Cl + hydrogen atom ([H]), 392
C-Cl: OCC1[CH]CCC1 + chlorine atom ([Cl]), 352
C-C: [CH2]O + ClC1[CH]CCC1, 348

### C=CC1CCCC(S(C)(=O)=O)N1

C-H: [CH]=CC1CCCC(S(C)(=O)=O)N1 + hydrogen atom ([H]), 468
C-H: C=[C]C1CCCC(S(C)(=O)=O)N1 + hydrogen atom ([H]), 458
C-H: [CH2]S(=O)(=O)C1CCCC(C=C)N1 + hydrogen atom ([H]), 436
C-H: C=CC1[CH]CCC(S(C)(=O)=O)N1 + hydrogen atom ([H]), 422
C-H: C=CC1C[CH]CC(S(C)(=O)=O)N1 + hydrogen atom ([H]), 416
N-H: C=CC1CCCC(S(C)(=O)=O)[N]1 + hydrogen atom ([H]), 409
C-C: vinyl radical ([CH]=C) + CS(=O)(=O)C1CCC[CH]N1, 397
C-H: C=CC1CCC[C](S(C)(=O)=O)N1 + hydrogen atom ([H]), 367
C-H: C=C[C]1CCCC(S(C)(=O)=O)N1 + hydrogen atom ([H]), 331
C-S: C=CC1CCC[CH]N1 + C[S](=O)=O, 279
C-S: C=CC1CCCC([S](=O)=O)N1 + methyl radical ([CH3]), 275